# Isomers, calculated (isolated molecules, 298.15 K)

## C7H11NO3 (±0.2 kcal/mol)

isomer: enthalpy above the lowest of these (kcal/mol)
- COC(=O)[C@H]1NCC[C@H]1C=O: 0.9
- COC(=O)[C@H]1NCC[C@@H]1C=O: 0.0

## C13H20N2O4 (±0.8 kcal/mol)

- CC(=O)N[C@H]1C[C@@](CCC=O)(C(C)=O)C[C@@H]1C(N)=O: 0.0
- CC(C)Cc1cc(C(=O)O)nc(CCOCCO)n1: 22.1
- CC(C)/C(=N/O)c1cc(CCO)cc([C@H](O)NO)c1: 98.8

## C4H8ClNO (±0.17 kcal/mol)

- NC/C=C(/O)CCl: 5.7
- NC/C=C(\O)CCl: 0.0

## C14H15NO3 (±0.3 kcal/mol)

- O=[N+]([O-])c1ccc(/C=C/C=C/C=C/CCO)cc1: 0.0
- O=[N+]([O-])c1ccc(/C=C/C=C/C=C\CCO)cc1: 1.4
- O=[N+]([O-])c1ccc(/C=C/C=C\C=C\CCO)cc1: 1.8
- O=[N+]([O-])c1ccc(/C=C/C=C\C=C/CCO)cc1: 1.6

## C7H10N2O2 (±0.2 kcal/mol)

- C=C/C=C(/N)C(=O)NC(C)=O: 3.2
- C=C/C=C(\N)C(=O)NC(C)=O: 0.0

## C4H8BrN (±0.16 kcal/mol)

- CC/N=C/CBr: 0.0
- CC/N=C\CBr: 4.5

## C8H11NO2 (±0.5 kcal/mol)

- C#CN1CC[C@H](CO)CC1=O: 48.0
- CC(C)c1ccc(C(N)=O)o1: 0.0
- C#CC[C@H]1C(=O)N[C@@H]1COC: 64.6
- CC(=O)CC=C=CCC(N)=O: 29.0
- C=C/C=C(\CC(C)=O)C(N)=O: 12.8
- N#CCC(=O)C[C@H](O)C1CC1: 34.9
- CC#CCOC(=N)CC(C)=O: 52.5
- CC(=O)O/C=C/C=C/C=C\N: 29.4

## C12H13BrS (±0.2 kcal/mol)

- C=C[C@H](Br)S/C=C\Cc1ccccc1: 0.4
- C=C[C@H](Br)S/C=C/Cc1ccccc1: 0.0